Computed geometry (isolated molecules, Å, at the energy minimum)

45
C15H21F3N2O4
H -1.3844 -0.9246 0.6695
C -0.2259 2.1088 0.6878
H 1.9231 -2.8594 1.8894
C -0.9499 3.4366 0.5586
H 0.8181 2.2945 0.9835
F -1.3594 0.1042 -3.0642
H 1.9772 0.4346 -2.6245
H -1.5705 2.8401 2.8911
H -0.3306 -2.4292 2.1410
H 0.8617 0.3692 2.2499
H -2.1204 -3.8749 0.4617
H 0.2918 2.0398 -2.6200
O 1.6083 -2.0075 1.5782
H -0.6640 -0.2570 2.8883
F -2.2801 -0.9060 -1.4105
C -1.1605 -3.9717 -0.0180
C 0.7494 1.9341 -1.6400
H 2.2503 -0.9475 -0.6676
H -1.2312 5.2913 1.6084
H -0.5074 3.9978 -0.2662
C -0.8857 4.2812 1.8227
F -1.3064 -2.0394 -2.9647
C 0.2551 -0.1266 -0.4274
C -0.2415 1.3202 -0.6274
C -1.2201 -0.9401 -2.2294
O -0.0451 -0.9518 -1.6048
C -0.1871 0.1745 2.0094
O -0.8599 1.3883 1.7385
H -1.2695 1.3308 -0.9870
H 1.9676 -3.5326 -0.8423
H 0.6425 -5.3010 -2.0904
C 1.7705 0.0156 -0.5227
N -1.0014 -4.8642 -0.9891
H -1.9952 3.2455 0.3061
C 0.9373 -3.7741 -0.6523
H 0.1565 4.3545 2.1583
H 1.0463 2.9315 -1.3165
C 0.0253 -3.2506 0.2370
C -0.3148 -0.7859 0.8319
C 0.2328 -2.1589 1.2386
N 0.2812 -4.7230 -1.3553
H 2.1497 0.4299 0.4106
O -1.7125 3.7917 2.8599
C 1.9680 0.9868 -1.6872
H 2.9109 1.5247 -1.6130

Structure: OCC[C@H]1OC[C@H]([C@H](O)c2cn[nH]c2)[C@]2(OC(F)(F)F)CCC[C@H]12

45
C15H21F3N2O4
H -0.8534 -1.1147 2.5156
C 0.3285 0.9544 -1.8650
H -1.7848 0.1370 0.7716
H 2.8463 -1.9253 1.5405
C 3.0998 0.2694 1.5015
H 4.0559 0.0515 1.0295
H 1.6542 -1.0259 -0.3626
H -0.0698 -2.6854 2.5441
O 0.2277 0.8544 1.9451
N -2.2390 0.4966 -4.4123
C 1.1752 -0.8753 0.6100
H -1.5593 3.1064 -2.8181
C -0.7224 -2.0385 1.9547
O -0.9493 -1.3560 -0.4001
H 2.6100 1.1794 -0.4255
C -0.7685 1.0050 -2.8779
C -1.2250 -0.0164 -3.6821
H 1.3303 2.2307 -2.9386
C 0.8582 0.6242 0.6326
C 2.2649 1.2140 0.6038
H 2.3041 2.2559 0.9070
H 0.2930 -2.7776 0.2476
H -2.8092 -1.9756 1.4190
C -1.5895 2.1054 -3.2139
N -2.4782 1.7919 -4.1500
O 1.1777 2.0956 -2.0005
H -2.1391 0.1696 -0.9592
H 3.3108 0.7269 2.4645
F -0.7180 2.0884 3.4349
C 2.2577 -1.0191 1.6738
H 1.8093 -1.0543 2.6650
F 0.0979 3.0784 1.7023
H -0.5728 1.9855 -0.2494
C -0.2003 0.9749 -0.4238
H -2.7926 0.0315 -5.1069
H -2.4327 -3.0895 2.7285
C -1.3587 -0.0056 -0.2237
O -2.0347 -3.8168 0.8894
F 1.4070 2.2704 3.1986
H 0.9033 0.0382 -2.0313
H -1.9466 -3.4520 0.0051
C -0.0322 -1.8030 0.6131
H -0.9188 -1.0443 -3.7677
C -2.0790 -2.7073 1.7729
C 0.2622 2.0470 2.5381

Structure: OCC[C@H]1OC[C@H]([C@H](O)c2cn[nH]c2)[C@]2(OC(F)(F)F)CCC[C@@H]12

45
C15H21F3N2O4
O 1.1479 -1.2820 -1.9687
H -1.0330 -2.6134 0.7888
H 0.5283 2.9886 -2.7388
C 2.4455 0.1639 0.9887
H 2.2474 0.3794 -1.7167
H -3.4048 -2.4808 1.3349
F 1.4490 2.9082 1.2033
H -1.6543 0.8692 -0.0034
H 1.3681 -2.4975 2.5983
C 2.5292 -0.6392 2.3074
H 1.0792 -1.7983 0.3238
C 0.4502 2.1393 -3.3972
H -1.4651 0.4902 -1.7180
O 0.3327 1.0484 1.7785
C -0.9316 -1.5264 0.8328
O -4.1740 -1.0141 2.5921
C 0.3458 2.3791 1.7481
H 0.5202 -0.8972 -4.5896
C 0.5384 -1.2001 1.0595
H 3.3955 -1.2971 2.3018
H -0.2033 0.9851 -6.1467
O -1.2686 -1.1075 -0.5051
H 2.9096 -0.3965 0.1778
C -1.0746 0.2894 -0.7224
H 2.6363 0.0322 3.1563
N 0.0670 1.0992 -5.1882
H 2.9232 1.1368 1.0457
F 0.2468 2.8314 2.9908
C 1.1933 0.1322 -1.8557
H -1.8618 0.0610 2.0010
F -0.6908 2.8909 1.0617
C 1.2018 -1.4376 2.4136
C 0.4523 0.1399 -4.3167
H -3.6473 -0.8995 0.5841
C 0.9466 0.2329 0.7118
C -3.3430 -1.4005 1.5056
C 0.4068 0.6744 -0.6493
H 0.2462 -1.5503 -1.7457
H -5.0865 -1.1692 2.3461
H 0.5880 -1.0478 3.2225
H -1.6763 -1.4675 2.8269
C 0.7137 0.7779 -3.1250
C -1.9248 -1.0159 1.8646
N 0.0558 2.3288 -4.6525
H 0.4749 1.7603 -0.7265

Structure: OCC[C@H]1OC[C@H]([C@@H](O)c2cn[nH]c2)[C@]2(OC(F)(F)F)CCC[C@@H]12

26
C6H12BBrO4S2
C 2.6811 -1.0070 0.0252
H -4.2588 2.4003 -2.1652
S -0.5370 1.6240 0.4595
H -1.7187 -2.4187 0.9198
H 3.5153 -0.8932 -0.6692
H -0.9924 0.4268 -1.5619
C 1.6420 0.0735 -0.2449
B -2.5257 1.9685 -1.4277
O 3.1579 -0.9863 1.3743
S -2.5928 -0.5051 -0.0864
C -0.2302 -0.9684 1.3362
H 3.6747 -0.1901 1.5114
H 1.4558 -1.6675 2.0397
H -1.1280 3.3231 -1.4068
H 1.0886 0.6106 1.7428
H 2.1417 1.0414 -0.3338
O -3.8040 1.6648 -1.7483
O 0.5908 -2.0190 1.7926
C 0.5794 0.2446 0.8471
H 2.2524 -1.9941 -0.1120
Br -0.4241 -2.4644 -1.1671
C -1.2571 -1.5885 0.3910
H -0.8438 -0.5909 2.1642
H 1.1811 -0.1332 -1.2102
C -1.6156 0.8447 -0.7625
O -2.0325 3.2043 -1.7080

Structure: OCC[C@H]1S[C@H](B(O)O)S[C@@H](Br)[C@H]1O